Bond strengths, calculated (gas phase, 298.15 K, some bonds left out, machine-learned potential, ±2 kJ/mol)

**C1CCC23OCCCNC2C3OC1**

bond: radicals formed | bond dissociation enthalpy (kJ/mol)
C-H: C1CCC23OCCCNC2[C]3OC1 + [H] | 415.0
C-H: [CH]1CNC2C3OCCCCC23OC1 + [H] | 407.7
C-H: C1CCC23OCCCN[C]2C3OC1 + [H] | 404.8
C-H: [CH]1CCC23OCCCNC2C3OC1 + [H] | 401.6
C-H: [CH]1CCCC23OCCCNC2C3O1 + [H] | 400.9
C-H: [CH]1CCOC2C3NCCCOC32C1 + [H] | 399.0
C-H: [CH]1CCCOC2C3NCCCOC132 + [H] | 398.1
C-H: [CH]1CCNC2C3OCCCCC23O1 + [H] | 394.9
C-H: [CH]1CCOC23CCCCOC2C3N1 + [H] | 386.0
N-H: C1CCC23OCCC[N]C2C3OC1 + [H] | 374.4

**Nc1ccc(C=[O+][O-])cc1**

C-H: Nc1[c]cc(C=[O+][O-])cc1 + [H] | 475.9
C-H: Nc1c[c]c(C=[O+][O-])cc1 + [H] | 460.7
C-H: Nc1ccc([C]=[O+][O-])cc1 + [H] | 451.3
C-N: [NH2] + [O-][O+]=Cc1cc[c]cc1 | 448.9
N-H: [NH]c1ccc(C=[O+][O-])cc1 + [H] | 359.6

**COC(=O)c1ccc(S(C)(=O)=O)s1**

C-H: COC(=O)c1c[c]c(S(C)(=O)=O)s1 + [H] | 491.9
C-H: COC(=O)c1[c]cc(S(C)(=O)=O)s1 + [H] | 490.7
C-C: CO[C]=O + CS(=O)(=O)c1cc[c]s1 | 465.8
C-H: [CH2]S(=O)(=O)c1ccc(C(=O)OC)s1 + [H] | 434.9
C-O: C[O] + CS(=O)(=O)c1ccc([C]=O)s1 | 420.1
C-O: [CH3] + CS(=O)(=O)c1ccc(C([O])=O)s1 | 376.8
C-S: COC(=O)c1cc[c]s1 + C[S](=O)=O | 354.7
C-S: COC(=O)c1ccc([S](=O)=O)s1 + [CH3] | 304.3

**CCc1ncccc1Cl**

C-H: CCc1ncc[c]c1Cl + [H] | 475.6
C-H: CCc1nc[c]cc1Cl + [H] | 474.5
C-H: CCc1n[c]ccc1Cl + [H] | 450.8
C-H: [CH2]Cc1ncccc1Cl + [H] | 427.1
C-C: [CH2]C + Clc1[c]nccc1 | 420.2
C-Cl: CCc1[c]cccn1 + [Cl] | 403.0
C-C: [CH3] + [CH2]c1ncccc1Cl | 330.1

**CC(=O)C(N)C(=O)NCF**

N-H: CC(=O)C(N)C(=O)[N]CF + [H] | 471.3
C-F: [CH2]NC(=O)C(N)C(C)=O + [F] | 453.1
C-N: CC(=O)C(N)C([NH])=O + [CH2]F | 434.7
N-H: CC(=O)C([NH])C(=O)NCF + [H] | 429.1
C-N: CC(=O)C(N)[C]=O + [NH]CF | 422.2
C-H: CC(=O)C(N)C(=O)N[CH]F + [H] | 411.6
C-H: [CH2]C(=O)C(N)C(=O)NCF + [H] | 400.2
C-C: [CH3] + NC([C]=O)C(=O)NCF | 372.3
C-N: CC(=O)[CH]C(=O)NCF + [NH2] | 334.7
C-H: CC(=O)[C](N)C(=O)NCF + [H] | 326.9
C-C: C[C]=O + N[CH]C(=O)NCF | 282.9

**NCc1cccc(-c2ccc(N)cc2)c1**

C-C: NCc1c[c]ccc1 + Nc1cc[c]cc1 | 497.8
C-H: NCc1cccc(-c2c[c]c(N)cc2)c1 + [H] | 473.3
C-H: NCc1[c]ccc(-c2ccc(N)cc2)c1 + [H] | 471.6
C-H: NCc1cc[c]c(-c2ccc(N)cc2)c1 + [H] | 471.1
C-H: NCc1c[c]cc(-c2ccc(N)cc2)c1 + [H] | 470.1
C-H: NCc1cccc(-c2[c]cc(N)cc2)c1 + [H] | 469.9
C-H: NCc1[c]c(-c2ccc(N)cc2)ccc1 + [H] | 469.0
C-N: NCc1cccc(-c2cc[c]cc2)c1 + [NH2] | 436.7
N-H: [NH]Cc1cccc(-c2ccc(N)cc2)c1 + [H] | 419.9
C-C: [CH2]N + Nc1ccc(-c2c[c]ccc2)cc1 | 397.6
N-H: [NH]c1ccc(-c2cccc(CN)c2)cc1 + [H] | 374.6
C-H: N[CH]c1cccc(-c2ccc(N)cc2)c1 + [H] | 335.7
C-N: [NH2] + [CH2]c1cccc(-c2ccc(N)cc2)c1 | 306.2